## Enthalpies of isomers (computed, isolated molecules, 298.15 K)

### C11H10BClN2O3 (±0.012 eV)

isomer	enthalpy above the lowest of these (eV)
N/C(=N/O)c1cc2ccccc2c(B(O)O)c1Cl	0.228
N/C(=N\O)c1cc2ccccc2c(B(O)O)c1Cl	0.000

### C15H24N6O2 (±0.014 eV)

isomer	enthalpy above the lowest of these (eV)
O=C(Nc1nnn[nH]1)[C@H]1CNC[C@H](O[C@@H]2C[C@@H]3CCC[C@@H]3C2)C1	0.047
O=C(Nc1nnn[nH]1)[C@H]1CNC[C@H](OC2C[C@@H]3CCC[C@H]3C2)C1	0.227
O=C(Nc1nnn[nH]1)[C@H]1CNC[C@H](OC2C[C@H]3CCC[C@@H]3C2)C1	0.234
O=C(Nc1nnn[nH]1)[C@H]1CNC[C@H](O[C@H]2C[C@@H]3CCC[C@@H]3C2)C1	0.000

### C2H3FO2 (±0.007 eV)

isomer	enthalpy above the lowest of these (eV)
O[C@H]1O[C@H]1F	0.000
O[C@H]1O[C@@H]1F	0.047

### C5H10N2O (±0.008 eV)

isomer	enthalpy above the lowest of these (eV)
CC(=O)C[C@H]1C[N@@]1N	0.091
CC(=O)C[C@H]1C[N@]1N	0.000

### C5H6ClNO (±0.008 eV)

isomer	enthalpy above the lowest of these (eV)
N#CC[C@H]1O[C@@H]1CCl	0.000
N#CC[C@H]1O[C@H]1CCl	0.056

### C9H10 (±0.008 eV)

isomer	enthalpy above the lowest of these (eV)
C=C[C@H]1[C@@H]2C=CC=C[C@H]12	0.013
C=C[C@@H]1[C@@H]2C=CC=C[C@H]12	0.000